## Computed reaction energies (gas phase, 298.15 K, from a machine-learned potential, ±0.8 kcal/mol)

{"reaction": "CC(=O)CC(=O)ON=C[N+](=O)[O-] + C#N (hydrogen cyanide) → CC(O)(C#N)CC(=O)ON=C[N+](=O)[O-]", "delta_h_kcal_per_mol": -10.7, "gibbs_energy_of_reaction_kcal_per_mol": 1.1, "log10_k": -0.8}
{"reaction": "CN(C)c1ccc2cc(CN)oc2c1 + ClCl (chlorine) → CN(C)c1ccc2cc(C(N)Cl)oc2c1 + Cl (hydrogen chloride)", "delta_h_kcal_per_mol": -32.7, "gibbs_energy_of_reaction_kcal_per_mol": -31.9, "log10_k": 23.4}
{"reaction": "O=[N+]([O-])C(Cc1cncs1)S(=O)(=O)c1ccnc(CO)c1 + ClCl (chlorine) → O=[N+]([O-])C(Cc1cncs1)S(=O)(=O)c1ccnc(C(O)Cl)c1 + Cl (hydrogen chloride)", "delta_h_kcal_per_mol": -32.1, "gibbs_energy_of_reaction_kcal_per_mol": -31.3, "log10_k": 23.0}